Computed vibrations (isolated molecules, harmonic)

CN(/C=C/S(C)(=O)=O)CC#N, C6H10N2O2S:

Frequencies (harmonic, cm-1): 43, 45, 80, 115, 141, 170, 217, 231, 244, 289, 302, 344, 360, 378, 460, 497, 516, 549, 606, 752, 782, 853, 896, 911, 976, 984, 1001, 1008, 1116, 1156, 1170, 1189, 1252, 1316, 1354, 1361, 1371, 1376, 1418, 1462, 1462, 1468, 1482, 1497, 1529, 1680, 2290, 3018, 3061, 3074, 3103, 3125, 3150, 3165, 3178, 3190, 3215
Zero-point energy: 102.9 kcal/mol
Entropy at 298.15 K (vibrations below 60 cm^-1 counted as 60): 461.4 J/(mol K)
Rotational constants (GHz): 1.669, 0.531, 0.467

CN(/C=C/S(C)(=O)=O)CC(F)F, C6H11F2NO2S:

Frequencies (harmonic, cm-1): 31, 41, 60, 93, 122, 143, 189, 221, 250, 258, 283, 307, 340, 353, 411, 445, 505, 510, 530, 554, 612, 742, 778, 864, 900, 908, 976, 984, 1000, 1087, 1120, 1130, 1152, 1160, 1164, 1217, 1257, 1313, 1349, 1351, 1366, 1373, 1404, 1436, 1449, 1462, 1463, 1468, 1482, 1494, 1525, 1678, 3028, 3060, 3067, 3094, 3098, 3129, 3155, 3164, 3176, 3179, 3225
Zero-point energy: 112.5 kcal/mol
Entropy at 298.15 K (vibrations below 60 cm^-1 counted as 60): 484.2 J/(mol K)
Rotational constants (GHz): 1.758, 0.324, 0.308

CN(/C=C\S(C)(=O)=O)CC(F)F, C6H11F2NO2S:

Frequencies (harmonic, cm-1): 21, 30, 44, 62, 104, 145, 189, 213, 224, 265, 281, 300, 337, 405, 432, 481, 511, 517, 537, 575, 619, 700, 734, 806, 885, 918, 961, 974, 988, 1087, 1104, 1117, 1149, 1159, 1169, 1224, 1239, 1325, 1339, 1352, 1355, 1398, 1425, 1447, 1460, 1464, 1466, 1477, 1490, 1503, 1539, 1683, 3045, 3052, 3064, 3117, 3144, 3145, 3166, 3170, 3173, 3179, 3216
Zero-point energy: 112.5 kcal/mol
Entropy at 298.15 K (vibrations below 60 cm^-1 counted as 60): 486.3 J/(mol K)
Rotational constants (GHz): 1.276, 0.551, 0.437

CN(/C=C/S(C)(=O)=O)CC1CC1, C8H15NO2S:

Frequencies (harmonic, cm-1): 34, 38, 59, 96, 115, 146, 198, 223, 231, 267, 297, 309, 320, 360, 370, 451, 487, 510, 533, 588, 736, 773, 778, 811, 844, 864, 901, 921, 965, 976, 983, 1002, 1020, 1054, 1084, 1104, 1138, 1147, 1162, 1171, 1200, 1213, 1225, 1278, 1307, 1350, 1359, 1362, 1367, 1424, 1445, 1461, 1463, 1464, 1476, 1488, 1496, 1520, 1524, 1672, 3010, 3039, 3059, 3089, 3091, 3136, 3144, 3148, 3161, 3163, 3175, 3183, 3224, 3231, 3244
Zero-point energy: 143.3 kcal/mol
Entropy at 298.15 K (vibrations below 60 cm^-1 counted as 60): 485.3 J/(mol K)
Rotational constants (GHz): 1.549, 0.393, 0.352

CN(/C=C\S(C)(=O)=O)CC1CC1, C8H15NO2S:

Frequencies (harmonic, cm-1): 29, 45, 57, 82, 132, 152, 223, 239, 247, 257, 282, 300, 341, 348, 412, 464, 496, 519, 531, 629, 696, 739, 776, 798, 821, 850, 880, 912, 958, 961, 972, 985, 1025, 1054, 1081, 1099, 1136, 1146, 1162, 1172, 1202, 1217, 1228, 1279, 1301, 1337, 1350, 1360, 1422, 1432, 1459, 1464, 1466, 1474, 1477, 1489, 1508, 1517, 1522, 1676, 3018, 3042, 3062, 3081, 3121, 3140, 3144, 3147, 3148, 3165, 3167, 3177, 3213, 3231, 3244
Zero-point energy: 143.4 kcal/mol
Entropy at 298.15 K (vibrations below 60 cm^-1 counted as 60): 482.0 J/(mol K)
Rotational constants (GHz): 2.033, 0.378, 0.369

CN(/C=C/S(C)(=O)=O)CCCl, C6H12ClNO2S:

Frequencies (harmonic, cm-1): 31, 36, 69, 99, 118, 174, 202, 223, 239, 256, 298, 312, 356, 378, 444, 490, 515, 526, 565, 702, 734, 771, 817, 888, 933, 972, 977, 983, 1000, 1061, 1112, 1148, 1163, 1195, 1219, 1259, 1314, 1333, 1350, 1364, 1372, 1396, 1445, 1462, 1463, 1466, 1485, 1488, 1498, 1527, 1677, 3009, 3030, 3059, 3088, 3089, 3114, 3133, 3151, 3164, 3175, 3192, 3224
Zero-point energy: 116.3 kcal/mol
Entropy at 298.15 K (vibrations below 60 cm^-1 counted as 60): 474.9 J/(mol K)
Rotational constants (GHz): 1.449, 0.415, 0.367